Calculated geometry of C=C[C@@H](N/C=C\C(F)F)C(=O)OC, C8H11F2NO2 (gas phase, Å, at the energy minimum)

Rotational constants (GHz): 1.655, 0.352, 0.328

24
C=C[C@@H](N/C=C\C(F)F)C(=O)OC C8H11F2NO2
C -2.00 -0.30 1.23
C -0.89 -1.04 1.22
C 0.25 -0.85 0.23
N -0.00 0.10 -0.82
C -0.92 -0.20 -1.79
C -1.51 0.66 -2.64
C -1.25 2.12 -2.64
F -1.27 2.62 -1.36
F -2.23 2.76 -3.33
C 1.47 -0.38 1.01
O 1.88 0.75 1.01
O 1.98 -1.38 1.73
C 3.09 -1.00 2.56
H -2.77 -0.48 1.96
H -2.16 0.49 0.50
H -0.74 -1.82 1.95
H 0.49 -1.82 -0.21
H 0.10 1.07 -0.55
H -1.15 -1.25 -1.88
H -2.17 0.28 -3.41
H -0.30 2.42 -3.07
H 2.80 -0.21 3.25
H 3.37 -1.90 3.09
H 3.91 -0.65 1.94